Calculated bond lengths and angles (gas phase, atoms numbered as in the SMILES, hydrogens last):

O=C[C@H]1C=C[C@@H]([N+](=O)[O-])C=C1

bond     length (Å)
O1=C2    1.204
C2-C3    1.531
C3-C4    1.498
C4=C5    1.332
C5-C6    1.494
C6-N7    1.533
N7=O8    1.218
N7-O9    1.220
C6-C10   1.494
C10=C11  1.332
C11-C3   1.497

angle       value (degrees)
O1-C2-C3    123.4
C2-C3-C4    108.2
C2-C3-C11   108.2
C4-C3-C11   112.4
C3-C4-C5    123.2
C4-C5-C6    122.3
C5-C6-N7    108.3
C5-C6-C10   113.7
N7-C6-C10   108.4
C6-N7-O8    117.3
C6-N7-O9    117.0
O8-N7-O9    125.7
C6-C10-C11  122.3
C10-C11-C3  123.2

O=C[C@H]1C=C[C@H]([N+](=O)[O-])C=C1

bond     length (Å)
O1=C2    1.203
C2-C3    1.520
C3-C4    1.492
C4=C5    1.331
C5-C6    1.496
C6-N7    1.528
N7=O8    1.220
N7-O9    1.218
C6-C10   1.489
C10=C11  1.331
C11-C3   1.498

angle       value (degrees)
O1-C2-C3    124.4
C2-C3-C4    112.1
C2-C3-C11   110.1
C4-C3-C11   113.6
C3-C4-C5    123.3
C4-C5-C6    122.7
C5-C6-N7    107.4
C5-C6-C10   114.4
N7-C6-C10   110.3
C6-N7-O8    115.8
C6-N7-O9    118.4
O8-N7-O9    125.8
C6-C10-C11  122.6
C10-C11-C3  123.4

O=[N+]([O-])[C@H]1C=C[C@@H](C(F)F)C=C1

bond     length (Å)
O1=N2    1.218
N2-O3    1.220
N2-C4    1.534
C4-C5    1.493
C5=C6    1.331
C6-C7    1.498
C7-C8    1.522
C8-F9    1.359
C8-F10   1.359
C7-C11   1.498
C11=C12  1.331
C12-C4   1.494

angle      value (degrees)
O1-N2-O3   125.7
O1-N2-C4   117.2
O3-N2-C4   117.1
N2-C4-C5   108.1
N2-C4-C12  107.8
C5-C4-C12  113.8
C4-C5-C6   122.2
C5-C6-C7   123.0
C6-C7-C8   109.4
C6-C7-C11  112.9
C8-C7-C11  109.4
C7-C8-F9   109.6
C7-C8-F10  109.6
F9-C8-F10  106.9